# Computed bond lengths and angles (gas phase, atoms numbered as in the SMILES, hydrogens last)

## CN(C)C[C@H]1CC[C@H](CCO)O[C@H]1NCc1nccs1

bond: length (Å)
C1-N2: 1.451
N2-C3: 1.451
N2-C4: 1.456
C4-C5: 1.532
C5-C6: 1.528
C6-C7: 1.525
C7-C8: 1.518
C8-C9: 1.512
C9-C10: 1.521
C10-O11: 1.415
C8-O12: 1.437
O12-C13: 1.409
C13-N14: 1.453
N14-C15: 1.457
C15-C16: 1.497
C16:N17: 1.304
N17:C18: 1.372
C18:C19: 1.362
C19:S20: 1.711
C13-C5: 1.529
S20:C16: 1.722

angle: value (degrees)
C1-N2-C3: 109.9
C1-N2-C4: 112.2
C3-N2-C4: 109.6
N2-C4-C5: 113.8
C4-C5-C6: 114.6
C4-C5-C13: 111.1
C6-C5-C13: 109.2
C5-C6-C7: 109.9
C6-C7-C8: 110.5
C7-C8-C9: 113.4
C7-C8-O12: 109.8
C9-C8-O12: 106.4
C8-C9-C10: 113.3
C9-C10-O11: 112.3

## CN(C)C[C@H]1CC[C@@H](CCO)O[C@H]1NCc1nccs1

bond: length (Å)
C1-N2: 1.454
N2-C3: 1.455
N2-C4: 1.460
C4-C5: 1.528
C5-C6: 1.534
C6-C7: 1.528
C7-C8: 1.523
C8-C9: 1.521
C9-C10: 1.522
C10-O11: 1.416
C8-O12: 1.430
O12-C13: 1.443
C13-N14: 1.419
N14-C15: 1.459
C15-C16: 1.499
C16:N17: 1.302
N17:C18: 1.371
C18:C19: 1.363
C19:S20: 1.709
C13-C5: 1.526
S20:C16: 1.731

angle: value (degrees)
C1-N2-C3: 110.0
C1-N2-C4: 109.3
C3-N2-C4: 111.7
N2-C4-C5: 115.4
C4-C5-C6: 110.1
C4-C5-C13: 113.6
C6-C5-C13: 107.3
C5-C6-C7: 111.9
C6-C7-C8: 110.8
C7-C8-C9: 114.5
C7-C8-O12: 110.0
C9-C8-O12: 107.5
C8-C9-C10: 114.9
C9-C10-O11: 113.0

## N#C[C@H]1C[C@H]1c1cccs1

bond: length (Å)
N1#C2: 1.157
C2-C3: 1.438
C3-C4: 1.510
C4-C5: 1.497
C5-C6: 1.478
C6:C7: 1.368
C7:C8: 1.421
C8:C9: 1.365
C9:S10: 1.710
C5-C3: 1.520
S10:C6: 1.721

angle: value (degrees)
N1-C2-C3: 179.4
C2-C3-C4: 118.9
C2-C3-C5: 119.5
C4-C3-C5: 59.2
C3-C4-C5: 60.7
C4-C5-C6: 120.6
C4-C5-C3: 60.1
C6-C5-C3: 120.3
C5-C6-C7: 128.3
C5-C6-S10: 120.7
C7-C6-S10: 110.9
C6-C7-C8: 112.9
C7-C8-C9: 112.4
C8-C9-S10: 111.6

## C=Cc1ccnc(C(N)=O)n1

bond: length (Å)
C1=C2: 1.335
C2-C3: 1.467
C3:C4: 1.395
C4:C5: 1.384
C5:N6: 1.333
N6:C7: 1.339
C7-C8: 1.520
C8-N9: 1.352
C8=O10: 1.212
C7:N11: 1.323
N11:C3: 1.340

angle: value (degrees)
C1-C2-C3: 122.8
C2-C3-C4: 121.1
C2-C3-N11: 118.2
C4-C3-N11: 120.8
C3-C4-C5: 117.4
C4-C5-N6: 122.2
C5-N6-C7: 115.7
N6-C7-C8: 116.6
N6-C7-N11: 127.0
C8-C7-N11: 116.4
C7-C8-N9: 113.2
C7-C8-O10: 122.2
N9-C8-O10: 124.6
C7-N11-C3: 116.9

## C=C(C)/C=C(\C)CC(=O)O

bond: length (Å)
C1=C2: 1.338
C2-C3: 1.502
C2-C4: 1.472
C4=C5: 1.341
C5-C6: 1.499
C5-C7: 1.501
C7-C8: 1.508
C8=O9: 1.202
C8-O10: 1.351

angle: value (degrees)
C1-C2-C3: 121.9
C1-C2-C4: 122.6
C3-C2-C4: 115.5
C2-C4-C5: 127.6
C4-C5-C6: 125.1
C4-C5-C7: 119.2
C6-C5-C7: 115.7
C5-C7-C8: 113.4
C7-C8-O9: 126.6
C7-C8-O10: 110.9
O9-C8-O10: 122.5

## NC(=O)CC(=S)c1ccc(N)cc1

bond: length (Å)
N1-C2: 1.354
C2=O3: 1.216
C2-C4: 1.528
C4-C5: 1.513
C5=S6: 1.643
C5-C7: 1.459
C7:C8: 1.405
C8:C9: 1.383
C9:C10: 1.398
C10-N11: 1.380
C10:C12: 1.403
C12:C13: 1.377
C13:C7: 1.405

angle: value (degrees)
N1-C2-O3: 123.5
N1-C2-C4: 114.2
O3-C2-C4: 122.3
C2-C4-C5: 111.8
C4-C5-S6: 118.9
C4-C5-C7: 117.4
S6-C5-C7: 123.6
C5-C7-C8: 121.2
C5-C7-C13: 121.0
C8-C7-C13: 117.8
C7-C8-C9: 121.1
C8-C9-C10: 120.6
C9-C10-N11: 120.8
C9-C10-C12: 118.8